Conformers of O=C(/C=C\C1CC1)CCO (calculated, gas phase, atoms numbered as in the SMILES, hydrogens last, machine-learned potential, ±0.004 eV)

conformer: shape | energy above the lowest (eV)
1: O1-C2-C3-C4 -2°; C3-C4-C5-C6 -147°; O1-C2-C8-C9 -5°; C2-C8-C9-O10 63°; C8-C9-O10-H22 -65°; hydrogen bond O10-H···O1 2.13 Å | 0.000
2: O1-C2-C3-C4 176°; C3-C4-C5-C6 -148°; O1-C2-C8-C9 5°; C2-C8-C9-O10 -65°; C8-C9-O10-H22 66°; hydrogen bond O10-H···O1 2.12 Å | 0.089
3: O1-C2-C3-C4 1°; C3-C4-C5-C6 -147°; O1-C2-C8-C9 1°; C2-C8-C9-O10 -179°; C8-C9-O10-H22 -180° | 0.120
4: O1-C2-C3-C4 131°; C3-C4-C5-C6 -107°; O1-C2-C8-C9 -17°; C2-C8-C9-O10 65°; C8-C9-O10-H22 -62°; hydrogen bond O10-H···O1 2.09 Å | 0.218